Electron affinities of radicals (computed, isolated molecules, 298.15 K, machine-learned potential, ±0.5 kcal/mol):

| radical | anion | electron affinity (kcal/mol) |
| --- | --- | --- |
| CC(=O)C1CCN([NH])C1 | CC(=O)C1CCN([NH-])C1 | 11.8 |
| COC1CC[N]1 | COC1CC[N-]1 | 24.7 |
| [NH]Cc1cccs1 | [NH-]Cc1cccs1 | 25.5 |
| CC(=O)[C]1CCN(N)C1 | CC(=O)[C-]1CCN(N)C1 | 37.8 |
| C=CCC(COC)=N[O] | C=CCC(COC)=N[O-] | 43.1 |
| [CH2]C(=O)C1CCN(N)C1 | [CH2-]C(=O)C1CCN(N)C1 | 47.8 |
| CC([NH])(C#N)CC#N | CC([NH-])(C#N)CC#N | 52.8 |
| CC(N)(C#N)[CH]C#N | CC(N)(C#N)[CH-]C#N | 53.0 |
| [CH2]S(=O)(=O)c1cccc(OCCC)c1 | [CH2-]S(=O)(=O)c1cccc(OCCC)c1 | 54.7 |
| O=C([CH]CC(=O)[N+](=O)[O-])B(O)O | O=C([CH-]CC(=O)[N+](=O)[O-])B(O)O | 68.6 |
| [NH]C(=O)c1cccc(S(=O)(=O)NCCO)c1 | [NH-]C(=O)c1cccc(S(=O)(=O)NCCO)c1 | 82.6 |
| NC(=O)c1cccc(S(=O)(=O)[N]CCO)c1 | NC(=O)c1cccc(S(=O)(=O)[N-]CCO)c1 | 84.8 |
| NC(=O)c1cccc(S(=O)(=O)NCC[O])c1 | NC(=O)c1cccc(S(=O)(=O)NCC[O-])c1 | 86.3 |
| O=C(C[CH]C(=O)[N+](=O)[O-])B(O)O | O=C(C[CH-]C(=O)[N+](=O)[O-])B(O)O | 87.7 |